Reaction energies, computed (gas phase, 298.15 K, machine-learned potential, ±4 kJ/mol)

reaction,type,reaction enthalpy (kJ/mol),Gibbs energy of reaction (kJ/mol),log10 K
CC(=O)NCNC(=O)c1cccc(C#N)c1 + C (methane) = CC (ethane) + N#Cc1cccc(C(=O)NCNC=O)c1,exchange of groups with methane,39.5,37.7,-6.6
CC(=O)NCNC(=O)c1cccc(C(=O)O)c1 = CC(=O)NCNC(=O)c1ccccc1 + O=C=O (carbon dioxide),loss of carbon dioxide,-17.8,-63.7,11.2
CC(=O)NCNC(=O)c1cccc(C(C)(C)C)c1 + C (methane) = CC (ethane) + CC(=O)NCNC(=O)c1cccc(C(C)C)c1,exchange of groups with methane,16.6,9.3,-1.6
CC(=O)NCNC(=O)c1cccc(C(C)C)c1 + ClCl (chlorine) = CC(=O)NCNC(=O)c1cc(Cl)cc(C(C)C)c1 + Cl (hydrogen chloride),chlorination of the aromatic ring,-122.4,-119.8,21.0
CC(=O)NCNC(=O)c1cccc(C(N)=O)c1 + ClCl (chlorine) = CC(=O)NCNC(=O)c1ccc(Cl)c(C(N)=O)c1 + Cl (hydrogen chloride),chlorination of the aromatic ring,-111.7,-108.4,19.0
CC(=O)NCNC(=O)c1cccc(C)c1 + O (water) = CC(=O)O (acetic acid) + Cc1cccc(C(=O)NCN)c1,hydrolysis of the C(=O)-N bond,27.8,20.1,-3.5